Bond dissociation enthalpy by substituent, computed (isolated molecules, 298.15 K, machine-learned potential, ±0.6 kcal/mol)

substituent: molecule; product; bond dissociation enthalpy (kcal/mol)
acetoxy: CC(=O)Oc1cc2cccc(C(C)C)c2[nH]1; CC(=O)Oc1cc2[c]ccc(C(C)C)c2[nH]1 + [H]; 113.3
methylsulfonyl: CC(C)c1cccc2cc(S(C)(=O)=O)[nH]c12; CC(C)c1cc[c]c2cc(S(C)(=O)=O)[nH]c12 + [H]; 113.3
methoxy: COc1cc2cccc(C(C)C)c2[nH]1; COc1cc2[c]ccc(C(C)C)c2[nH]1 + [H]; 113.2
fluoro: CC(C)c1cccc2cc(F)[nH]c12; CC(C)c1cc[c]c2cc(F)[nH]c12 + [H]; 113.5
tert-butyl: CC(C)c1cccc2cc(C(C)(C)C)[nH]c12; CC(C)c1cc[c]c2cc(C(C)(C)C)[nH]c12 + [H]; 113.1
trifluoromethyl: CC(C)c1cccc2cc(C(F)(F)F)[nH]c12; CC(C)c1cc[c]c2cc(C(F)(F)F)[nH]c12 + [H]; 113.7
amino: CC(C)c1cccc2cc(N)[nH]c12; CC(C)c1cc[c]c2cc(N)[nH]c12 + [H]; 113.2
cyclopropyl: CC(C)c1cccc2cc(C3CC3)[nH]c12; CC(C)c1cc[c]c2cc(C3CC3)[nH]c12 + [H]; 113.2
phenyl: CC(C)c1cccc2cc(-c3ccccc3)[nH]c12; CC(C)c1cc[c]c2cc(-c3ccccc3)[nH]c12 + [H]; 113.3
hydroxy: CC(C)c1cccc2cc(O)[nH]c12; CC(C)c1cc[c]c2cc(O)[nH]c12 + [H]; 113.3
chloro: CC(C)c1cccc2cc(Cl)[nH]c12; CC(C)c1cc[c]c2cc(Cl)[nH]c12 + [H]; 113.5
dimethylamino: CC(C)c1cccc2cc(N(C)C)[nH]c12; CC(C)c1cc[c]c2cc(N(C)C)[nH]c12 + [H]; 113.1